## Electron affinities of radicals (calculated, gas phase, 298.15 K, ±2 kJ/mol)

radical: anion; electron affinity (kJ/mol)
[N-]=[N+]=NC(=O)CCC[NH]: [N-]=[N+]=NC(=O)CCC[NH-]; 113.0
CC#CC1C=C[N]C=C1: CC#CC1C=C[N-]C=C1; 146.7
[N-]=[N+]=NC(=O)[CH]CCN: [N-]=[N+]=NC(=O)[CH-]CCN; 221.3
CC(=O)NC[CH]C(=O)O: CC(=O)NC[CH-]C(=O)O; 221.3
[CH2]C(=O)NCCC(=O)O: [CH2-]C(=O)NCCC(=O)O; 227.1
O=C1[CH]CCC1[N+](=O)[O-]: O=C1[CH-]CCC1[N+](=O)[O-]; 231.3
CC(=O)[N]CCC(=O)O: CC(=O)[N-]CCC(=O)O; 345.7
CC(=O)NCCC([O])=O: CC(=O)NCCC(=O)[O-]; 379.4